Geometry (calculated, isolated molecules, Å, at the energy minimum)

**COC(=O)[C@@H]1CCC[C@@H](C=O)O1, C8H12O4**

Rotational constants (GHz): 1.871, 0.573, 0.504

24
C8H12O4
C -2.09 2.07 2.21
O -0.86 1.38 1.98
C -0.95 0.32 1.16
O -1.98 -0.04 0.64
C 0.41 -0.35 1.01
C 1.44 0.60 0.40
C 1.16 0.82 -1.08
C 1.08 -0.53 -1.79
C 0.05 -1.40 -1.11
C 0.00 -2.80 -1.67
O 0.09 -3.04 -2.84
O 0.31 -1.56 0.29
H -2.83 1.39 2.63
H -2.48 2.46 1.27
H -1.86 2.87 2.90
H 0.72 -0.64 2.01
H 2.42 0.13 0.51
H 1.44 1.53 0.95
H 1.93 1.45 -1.52
H 0.21 1.35 -1.20
H 0.81 -0.42 -2.84
H 2.06 -1.03 -1.74
H -0.95 -0.97 -1.24
H -0.13 -3.60 -0.91

**COC(=O)[C@@H]1CCC[C@H](C=O)O1, C8H12O4**

Rotational constants (GHz): 2.054, 0.497, 0.422

24
C8H12O4
C 2.68 3.03 0.32
O 1.78 1.99 0.71
C 0.95 1.58 -0.27
O 0.94 2.04 -1.38
C 0.08 0.45 0.24
C 0.90 -0.83 0.40
C -0.02 -1.97 0.82
C -1.19 -2.08 -0.15
C -1.87 -0.73 -0.27
C -2.98 -0.75 -1.30
O -3.88 -1.55 -1.27
O -0.97 0.28 -0.69
H 2.13 3.91 0.02
H 3.31 2.69 -0.50
H 3.28 3.23 1.20
H -0.33 0.75 1.21
H 1.36 -1.06 -0.56
H 1.69 -0.66 1.13
H -0.40 -1.78 1.83
H 0.53 -2.91 0.86
H -1.93 -2.82 0.18
H -0.84 -2.38 -1.14
H -2.32 -0.45 0.69
H -2.91 0.03 -2.08

**COC(=O)[C@@H]1CCC[C@H](NC(C)=O)O1, C9H15NO4**

Rotational constants (GHz): 1.498, 0.320, 0.281

29
C9H15NO4
C -1.50 3.41 3.10
O -1.46 2.71 1.85
C -0.60 1.68 1.82
O 0.10 1.36 2.74
C -0.70 0.97 0.49
C -1.99 0.16 0.40
C -2.00 -0.64 -0.90
C -0.72 -1.45 -1.01
C 0.48 -0.53 -0.87
N 1.74 -1.23 -0.84
C 2.34 -1.63 -1.99
C 3.68 -2.31 -1.81
O 1.82 -1.48 -3.08
O 0.44 0.16 0.37
H -1.77 2.73 3.90
H -2.24 4.19 2.98
H -0.52 3.84 3.32
H -0.70 1.73 -0.30
H -2.84 0.84 0.46
H -2.03 -0.51 1.26
H -2.07 0.04 -1.75
H -2.87 -1.29 -0.93
H -0.64 -1.96 -1.97
H -0.66 -2.20 -0.22
H 0.49 0.18 -1.70
H 2.20 -1.30 0.05
H 4.34 -1.97 -2.60
H 3.54 -3.38 -1.92
H 4.13 -2.11 -0.84